# Enthalpies of isomers, calculated (isolated molecules, 298.15 K)

## C14H14N2 (±0.7 kcal/mol)

| isomer | enthalpy above the lowest of these (kcal/mol) |
| --- | --- |
| c1ccc(Cc2nccc(C3CC3)n2)cc1 | 22.1 |
| C=CCc1ccnc(Cc2ccccc2)n1 | 19.1 |
| CC(C)(C)c1ccc2ccc(C#N)cc2n1 | 0.0 |

## C11H18ClN3O4S2 (±0.3 kcal/mol)

| isomer | enthalpy above the lowest of these (kcal/mol) |
| --- | --- |
| CNCNCS[C@H]1c2nocc2[C@H](CO)[C@@]1(Cl)S(C)(=O)=O | 3.3 |
| CNCNCS[C@H]1c2nocc2[C@H](CO)[C@]1(Cl)S(C)(=O)=O | 2.1 |
| CNCNCS[C@H]1c2nocc2[C@@H](CO)[C@@]1(Cl)S(C)(=O)=O | 1.2 |
| CNCNCS[C@H]1c2nocc2[C@@H](CO)[C@]1(Cl)S(C)(=O)=O | 0.0 |

## C9H18O (±0.5 kcal/mol)

| isomer | enthalpy above the lowest of these (kcal/mol) |
| --- | --- |
| CC(C)(C)C(C)(C)CC=O | 10.6 |
| CC[C@H]1CCC[C@@H](OC)C1 | 10.6 |
| CC(C)[C@H]1CCC[C@@H](O)C1 | 0.0 |

## C7H13NO2 (±0.2 kcal/mol)

| isomer | enthalpy above the lowest of these (kcal/mol) |
| --- | --- |
| NC[C@H]1C[C@@H](O)CCC1=O | 0.7 |
| NC[C@H]1C[C@H](O)CCC1=O | 0.0 |

## C8H12FNOS (±0.5 kcal/mol)

| isomer | enthalpy above the lowest of these (kcal/mol) |
| --- | --- |
| C=CN(O/C=C/F)[C@H]1CC[C@@H]1S | 77.1 |
| C=C[C@H](CF)S/C=C\NC(C)=O | 0.0 |

## C8H15ClO3 (±0.2 kcal/mol)

| isomer | enthalpy above the lowest of these (kcal/mol) |
| --- | --- |
| COCO[C@H]1OCCCC[C@H]1Cl | 3.7 |
| COCO[C@H]1OCCCC[C@@H]1Cl | 0.0 |